A relaxed molecule: calculated positions (Å); atoms in no particular order

atom x y z
H1 3.847 2.974 -1.226
C2 3.662 1.903 -1.174
H3 -3.256 -0.394 -0.172
C4 -0.335 -0.172 0.837
H5 4.374 1.457 -0.484
C6 -1.623 -2.130 1.385
H7 3.829 1.477 -2.162
H8 -2.482 -1.729 -1.046
N9 -1.366 -0.986 0.533
H10 -2.596 -2.027 1.868
O11 0.462 -0.361 1.743
H12 -0.847 -2.183 2.140
C13 -2.306 -0.775 -0.550
H14 -1.918 -0.071 -1.275
H15 -1.622 -3.043 0.790
C16 1.170 1.421 -0.367
C17 2.300 1.637 -0.739
C18 -0.181 1.124 0.039
O19 -1.114 1.877 -0.144

SMILES: CC#CC(=O)C(=O)N(C)C